Calculated bond strengths of Nc1ccncc1Cc1ccccc1 (gas phase, 298.15 K, ±0.03 eV)

bond: radicals formed; bond dissociation enthalpy (eV)
- C-H: Nc1[c]cncc1Cc1ccccc1 + [H]; 4.923
- C-H: Nc1ccncc1Cc1cc[c]cc1 + [H]; 4.900
- C-H: Nc1ccncc1Cc1[c]cccc1 + [H]; 4.882
- C-H: Nc1ccncc1Cc1c[c]ccc1 + [H]; 4.882
- C-N: [NH2] + [c]1ccncc1Cc1ccccc1; 4.689
- C-H: Nc1c[c]ncc1Cc1ccccc1 + [H]; 4.658
- C-H: Nc1ccn[c]c1Cc1ccccc1 + [H]; 4.642
- N-H: [NH]c1ccncc1Cc1ccccc1 + [H]; 4.181
- C-C: Nc1[c]cncc1 + [CH2]c1ccccc1; 4.065
- C-C: [CH2]c1cnccc1N + [c]1ccccc1; 4.006
- C-H: Nc1ccncc1[CH]c1ccccc1 + [H]; 3.721